Calculated reaction enthalpies from bond strengths (isolated molecules, 298.15 K, bond dissociation enthalpies in kJ/mol, ±1.9 kJ/mol)

C#Cc1ccnc(F)c1 + water (O) → Oc1ccnc(F)c1 + acetylene (C#C): ΔH 46.1 kJ/mol
  broken: C-C in C#Cc1ccnc(F)c1 580.8, O-H in water (O) 496.4
  formed: C-O in Oc1ccnc(F)c1 473.9, C-H in acetylene (C#C) 557.2

OOCS + hydrogen ([H][H]) → OCS + water (O): ΔH -315.6 kJ/mol
  broken: O-O in OOCS 187.2, H-H in hydrogen ([H][H]) 435.4
  formed: O-H in OCS 441.8, O-H in water (O) 496.4

CC(C)C(C)N + hydrogen bromide (Br) → CC(N)C(C)(C)Br + hydrogen ([H][H]): ΔH 35.7 kJ/mol
  broken: C-H in CC(C)C(C)N 403.9, Br-H in hydrogen bromide (Br) 364.7
  formed: C-Br in CC(N)C(C)(C)Br 297.5, H-H in hydrogen ([H][H]) 435.4

CCCC(C)CC#N + hydrogen chloride (Cl) → chloromethane (CCl) + CCC(C)CC#N: ΔH 31.4 kJ/mol
  broken: C-C in CCCC(C)CC#N 372.4, Cl-H in hydrogen chloride (Cl) 431.1
  formed: C-Cl in chloromethane (CCl) 349.7, C-H in CCC(C)CC#N 422.4